## Computed reaction thermochemistry (isolated molecules, 298.15 K, from a machine-learned potential, ±0.04 eV)

reaction: ΔH (eV); Gibbs energy of reaction (eV); log10 K
NC(=O)C(NC(=O)c1ccccc1)C1CC1 + ClCl (chlorine) ⇌ NC(=O)C(NC(=O)c1ccccc1)C1CC1Cl + Cl (hydrogen chloride): -1.209; -1.184; 20.0
NC(=O)C(NC(=O)c1ccccc1)C1CC1 + O[N+](=O)[O-] (nitric acid) ⇌ NC(=O)C(NC(=O)c1cccc([N+](=O)[O-])c1)C1CC1 + O (water): -1.303; -1.231; 20.8
NC(=O)C(NC(=O)c1ccccc1)C1CC1 + ClCl (chlorine) ⇌ NC(=O)C(NC(=O)c1cccc(Cl)c1)C1CC1 + Cl (hydrogen chloride): -1.263; -1.230; 20.8
NC(=O)C(NC(=O)c1ccccc1)C1CC1 + C (methane) ⇌ CC(N)=O (acetamide) + O=C(NCC1CC1)c1ccccc1: 0.311; 0.128; -2.2
NC(=O)C(O)NC(=O)c1ccccc1 + C (methane) ⇌ Cc1ccccc1 (toluene) + NC(=O)C(O)NC=O: 0.396; 0.261; -4.4
NC(=O)C(O)NC(=O)c1ccccc1 ⇌ NC(=O)C(=O)NC(=O)c1ccccc1 + [H][H] (hydrogen): 0.638; 0.229; -3.9
NC(=O)C(O)NC(=O)c1ccccc1 + ClCl (chlorine) ⇌ NC(=O)C(O)NC(=O)c1ccc(Cl)cc1 + Cl (hydrogen chloride): -1.254; -1.229; 20.8
NC(=O)C(O)NC(=O)c1ccccc1 + O (water) ⇌ N (ammonia) + O=C(NC(O)C(=O)O)c1ccccc1: 0.174; 0.188; -3.2
NC(=O)C(S)NC(=O)c1ccccc1 + ClCl (chlorine) ⇌ NC(=O)C(S)NC(=O)c1ccc(Cl)cc1 + Cl (hydrogen chloride): -1.267; -1.241; 21.0
NC(=O)C(S)NC(=O)c1ccccc1 + O[N+](=O)[O-] (nitric acid) ⇌ NC(=O)C(S)NC(=O)c1ccc([N+](=O)[O-])cc1 + O (water): -1.274; -1.209; 20.4
NC(=O)C(S)NC(=O)c1ccccc1 + O (water) ⇌ NC(=O)C(N)S + O=C(O)c1ccccc1 (benzoic acid): 0.237; 0.152; -2.6
NC(=O)C(S)NC(=O)c1ccccc1 + C (methane) ⇌ CC(N)=O (acetamide) + O=C(NCS)c1ccccc1: 0.253; 0.084; -1.4
NC(=O)CNC(=O)c1ccccc1 + ClCl (chlorine) ⇌ NC(=O)CNC(=O)c1ccc(Cl)cc1 + Cl (hydrogen chloride): -1.257; -1.231; 20.8
NC(=O)CNC(=O)c1ccccc1 + O (water) ⇌ NCC(N)=O + O=C(O)c1ccccc1 (benzoic acid): 0.227; 0.135; -2.3
NC(=O)CNC(=O)c1ccccc1 + O[N+](=O)[O-] (nitric acid) ⇌ NC(=O)CNC(=O)c1ccc([N+](=O)[O-])cc1 + O (water): -1.281; -1.262; 21.3
NC(=O)CNC(=O)c1ccccc1 + O (water) ⇌ N (ammonia) + O=C(O)CNC(=O)c1ccccc1: 0.100; 0.074; -1.3